# Computed proton affinities (gas phase, 298.15 K, from a machine-learned potential, ±1.9 kJ/mol)

## C#Cc1ncn[nH]1

ion formed: atom | proton affinity (kJ/mol)
C#Cc1[nH]nc[nH+]1: N | 891.9
C#Cc1nc[nH+][nH]1: N | 843.3

## NC(=O)CC=C=CC=O

NC(=[OH+])CC=C=CC=O: O | 918.2
NC(=O)CC=C=CC=[OH+]: O | 911.0